## Reaction enthalpies from bond strengths (calculated, isolated molecules, 298.15 K, bond dissociation enthalpies in kJ/mol, from a machine-learned potential, ±1.8 kJ/mol)

O=[N+]([O-])OCS + hydrogen bromide (Br) -> O=[N+]([O-])OCBr + hydrogen sulfide (S)
Broken: C-S in O=[N+]([O-])OCS 310.5, Br-H in hydrogen bromide (Br) 364.7
Formed: C-Br in O=[N+]([O-])OCBr 282.8, S-H in hydrogen sulfide (S) 380.5
ΔH = 675.2 - 663.3 = 11.9 kJ/mol